Conformers of C#Cn1ccnc1CS[C@@H]1COCC[C@H]2NCSC[C@@H]21, calculated (isolated molecules, atoms numbered as in the SMILES, hydrogens last, ±0.1 kcal/mol)

conformer: shape, energy above the lowest (kcal/mol)
1: N6-C7-C8-S9 -99°; C7-C8-S9-C10 57°; C8-S9-C10-C11 -92°; C14 on C15 equatorial; C10 on C20 equatorial, 0.00
2: N6-C7-C8-S9 108°; C7-C8-S9-C10 -86°; C8-S9-C10-C11 -168°, 1.44
3: N6-C7-C8-S9 73°; C7-C8-S9-C10 54°; C8-S9-C10-C11 -84°; C14 on C15 equatorial; C10 on C20 equatorial, 2.26
4: N6-C7-C8-S9 1°; C7-C8-S9-C10 -68°; C8-S9-C10-C11 -75°; C14 on C15 equatorial; C10 on C20 equatorial, 2.76
5: N6-C7-C8-S9 -101°; C7-C8-S9-C10 -171°; C8-S9-C10-C11 -69°; C14 on C15 equatorial; C10 on C20 equatorial, 3.45